Calculated effects of one substituent (gas phase, 298.15 K, from a machine-learned potential, ±0.5 kcal/mol)

**Bond dissociation enthalpy**

substituent	molecule	product	bond dissociation enthalpy (kcal/mol)
isopropyl	CC(C)C(NC(=O)c1ccccc1)C1CC1	CC(C)C([NH])C1CC1 + O=[C]c1ccccc1	97.5
methoxy	COC(NC(=O)c1ccccc1)C1CC1	COC([NH])C1CC1 + O=[C]c1ccccc1	98.1
methyl	CC(NC(=O)c1ccccc1)C1CC1	CC([NH])C1CC1 + O=[C]c1ccccc1	96.9
acetoxy	CC(=O)OC(NC(=O)c1ccccc1)C1CC1	CC(=O)OC([NH])C1CC1 + O=[C]c1ccccc1	97.3
cyano	N#CC(NC(=O)c1ccccc1)C1CC1	N#CC([NH])C1CC1 + O=[C]c1ccccc1	96.9
fluoro	O=C(NC(F)C1CC1)c1ccccc1	O=[C]c1ccccc1 + [NH]C(F)C1CC1	96.2
acetamido	CC(=O)NC(NC(=O)c1ccccc1)C1CC1	CC(=O)NC([NH])C1CC1 + O=[C]c1ccccc1	96.9
ethynyl	C#CC(NC(=O)c1ccccc1)C1CC1	C#CC([NH])C1CC1 + O=[C]c1ccccc1	96.9
bromo	O=C(NC(Br)C1CC1)c1ccccc1	O=[C]c1ccccc1 + [NH]C(Br)C1CC1	94.8
H	O=C(NCC1CC1)c1ccccc1	O=[C]c1ccccc1 + [NH]CC1CC1	96.1
hydroxymethyl	O=C(NC(CO)C1CC1)c1ccccc1	O=[C]c1ccccc1 + [NH]C(CO)C1CC1	97.3
methylthio	CSC(NC(=O)c1ccccc1)C1CC1	CSC([NH])C1CC1 + O=[C]c1ccccc1	95.7
cyclopropyl	O=C(NC(C1CC1)C1CC1)c1ccccc1	O=[C]c1ccccc1 + [NH]C(C1CC1)C1CC1	97.4
carboxy	O=C(NC(C(=O)O)C1CC1)c1ccccc1	O=[C]c1ccccc1 + [NH]C(C(=O)O)C1CC1	98.2
formyl	O=CC(NC(=O)c1ccccc1)C1CC1	[NH]C(C=O)C1CC1 + O=[C]c1ccccc1	98.3
amino	NC(NC(=O)c1ccccc1)C1CC1	[NH]C(N)C1CC1 + O=[C]c1ccccc1	97.7
hydroxy	O=C(NC(O)C1CC1)c1ccccc1	O=[C]c1ccccc1 + [NH]C(O)C1CC1	99.1
ethyl	CCC(NC(=O)c1ccccc1)C1CC1	CCC([NH])C1CC1 + O=[C]c1ccccc1	96.6
acetyl	CC(=O)C(NC(=O)c1ccccc1)C1CC1	CC(=O)C([NH])C1CC1 + O=[C]c1ccccc1	98.7
vinyl	C=CC(NC(=O)c1ccccc1)C1CC1	C=CC([NH])C1CC1 + O=[C]c1ccccc1	96.8
nitro	O=C(NC(C1CC1)[N+](=O)[O-])c1ccccc1	O=[C]c1ccccc1 + [NH]C(C1CC1)[N+](=O)[O-]	96.5
methylsulfonyl	CS(=O)(=O)C(NC(=O)c1ccccc1)C1CC1	CS(=O)(=O)C([NH])C1CC1 + O=[C]c1ccccc1	96.3
chloro	O=C(NC(Cl)C1CC1)c1ccccc1	O=[C]c1ccccc1 + [NH]C(Cl)C1CC1	95.5
mercapto	O=C(NC(S)C1CC1)c1ccccc1	O=[C]c1ccccc1 + [NH]C(S)C1CC1	95.0
trifluoromethyl	O=C(NC(C1CC1)C(F)(F)F)c1ccccc1	O=[C]c1ccccc1 + [NH]C(C1CC1)C(F)(F)F	97.5
carbamoyl	NC(=O)C(NC(=O)c1ccccc1)C1CC1	[NH]C(C(N)=O)C1CC1 + O=[C]c1ccccc1	97.5
dimethylamino	CN(C)C(NC(=O)c1ccccc1)C1CC1	CN(C)C([NH])C1CC1 + O=[C]c1ccccc1	97.1
methoxycarbonyl	COC(=O)C(NC(=O)c1ccccc1)C1CC1	COC(=O)C([NH])C1CC1 + O=[C]c1ccccc1	97.8
tert-butyl	CC(C)(C)C(NC(=O)c1ccccc1)C1CC1	CC(C)(C)C([NH])C1CC1 + O=[C]c1ccccc1	97.9
aminomethyl	NCC(NC(=O)c1ccccc1)C1CC1	[NH]C(CN)C1CC1 + O=[C]c1ccccc1	97.7

substituent	molecule	product	bond dissociation enthalpy (kcal/mol)
H	CNC(=O)c1ccccc1	CNC(=O)c1c[c]ccc1 + [H]	112.8
dimethylamino	CN(C)CNC(=O)c1ccccc1	CN(C)CNC(=O)c1c[c]ccc1 + [H]	112.8
mercapto	O=C(NCS)c1ccccc1	O=C(NCS)c1c[c]ccc1 + [H]	112.9
phenyl	O=C(NCc1ccccc1)c1ccccc1	O=C(NCc1ccccc1)c1c[c]ccc1 + [H]	112.8
methoxy	COCNC(=O)c1ccccc1	COCNC(=O)c1c[c]ccc1 + [H]	112.9
formyl	O=CCNC(=O)c1ccccc1	O=CCNC(=O)c1c[c]ccc1 + [H]	112.8
benzyl	O=C(NCCc1ccccc1)c1ccccc1	O=C(NCCc1ccccc1)c1c[c]ccc1 + [H]	112.8
acetoxy	CC(=O)OCNC(=O)c1ccccc1	CC(=O)OCNC(=O)c1c[c]ccc1 + [H]	112.9
ethynyl	C#CCNC(=O)c1ccccc1	C#CCNC(=O)c1c[c]ccc1 + [H]	112.8
chloro	O=C(NCCl)c1ccccc1	O=C(NCCl)c1c[c]ccc1 + [H]	113.0
hydroxymethyl	O=C(NCCO)c1ccccc1	O=C(NCCO)c1c[c]ccc1 + [H]	113.0
isopropyl	CC(C)CNC(=O)c1ccccc1	CC(C)CNC(=O)c1c[c]ccc1 + [H]	112.7
bromo	O=C(NCBr)c1ccccc1	O=C(NCBr)c1c[c]ccc1 + [H]	113.0
ethyl	CCCNC(=O)c1ccccc1	CCCNC(=O)c1c[c]ccc1 + [H]	112.8
fluoro	O=C(NCF)c1ccccc1	O=C(NCF)c1c[c]ccc1 + [H]	113.0
acetamido	CC(=O)NCNC(=O)c1ccccc1	CC(=O)NCNC(=O)c1c[c]ccc1 + [H]	112.9
aminomethyl	NCCNC(=O)c1ccccc1	NCCNC(=O)c1c[c]ccc1 + [H]	112.7
vinyl	C=CCNC(=O)c1ccccc1	C=CCNC(=O)c1c[c]ccc1 + [H]	112.8
methoxycarbonyl	COC(=O)CNC(=O)c1ccccc1	COC(=O)CNC(=O)c1c[c]ccc1 + [H]	112.8
methyl	CCNC(=O)c1ccccc1	CCNC(=O)c1c[c]ccc1 + [H]	112.7
nitro	O=C(NC[N+](=O)[O-])c1ccccc1	O=C(NC[N+](=O)[O-])c1c[c]ccc1 + [H]	113.1
acetyl	CC(=O)CNC(=O)c1ccccc1	CC(=O)CNC(=O)c1c[c]ccc1 + [H]	112.8
carbamoyl	NC(=O)CNC(=O)c1ccccc1	NC(=O)CNC(=O)c1c[c]ccc1 + [H]	113.0
methylthio	CSCNC(=O)c1ccccc1	CSCNC(=O)c1c[c]ccc1 + [H]	112.8
amino	NCNC(=O)c1ccccc1	NCNC(=O)c1c[c]ccc1 + [H]	112.8
trifluoromethyl	O=C(NCC(F)(F)F)c1ccccc1	O=C(NCC(F)(F)F)c1c[c]ccc1 + [H]	113.0
cyclopropyl	O=C(NCC1CC1)c1ccccc1	O=C(NCC1CC1)c1c[c]ccc1 + [H]	112.7
carboxy	O=C(O)CNC(=O)c1ccccc1	O=C(O)CNC(=O)c1c[c]ccc1 + [H]	112.8
cyano	N#CCNC(=O)c1ccccc1	N#CCNC(=O)c1c[c]ccc1 + [H]	113.1
methylsulfonyl	CS(=O)(=O)CNC(=O)c1ccccc1	CS(=O)(=O)CNC(=O)c1c[c]ccc1 + [H]	113.1
hydroxy	O=C(NCO)c1ccccc1	O=C(NCO)c1c[c]ccc1 + [H]	112.9
tert-butyl	CC(C)(C)CNC(=O)c1ccccc1	CC(C)(C)CNC(=O)c1c[c]ccc1 + [H]	112.7

**Deprotonation enthalpy**

substituent	molecule	product	deprotonation enthalpy (kcal/mol)
acetyl	CC(=O)CC(O)CC#N	CC(=O)CC([O-])CC#N	353.2
phenyl	N#CCC(O)Cc1ccccc1	N#CCC([O-])Cc1ccccc1	355.8
ethynyl	C#CCC(O)CC#N	C#CCC([O-])CC#N	356.9
tert-butyl	CC(C)(C)CC(O)CC#N	CC(C)(C)CC([O-])CC#N	356.7
trifluoromethyl	N#CCC(O)CC(F)(F)F	N#CCC([O-])CC(F)(F)F	352.3
ethyl	CCCC(O)CC#N	CCCC([O-])CC#N	359.5
cyclopropyl	N#CCC(O)CC1CC1	N#CCC([O-])CC1CC1	359.3
vinyl	C=CCC(O)CC#N	C=CCC([O-])CC#N	358.0
cyano	N#CCC(O)CC#N	N#CCC([O-])CC#N	348.0
hydroxymethyl	N#CCC(O)CCO	N#CCC([O-])CCO	349.1
methoxycarbonyl	COC(=O)CC(O)CC#N	COC(=O)CC([O-])CC#N	358.1
carbamoyl	N#CCC(O)CC(N)=O	N#CCC([O-])CC(N)=O	344.9
methylsulfonyl	CS(=O)(=O)CC(O)CC#N	CS(=O)(=O)CC([O-])CC#N	344.3
nitro	N#CCC(O)C[N+](=O)[O-]	N#CCC([O-])C[N+](=O)[O-]	346.7
dimethylamino	CN(C)CC(O)CC#N	CN(C)CC([O-])CC#N	360.0
acetoxy	CC(=O)OCC(O)CC#N	CC(=O)OCC([O-])CC#N	355.0
methoxy	COCC(O)CC#N	COCC([O-])CC#N	360.6
aminomethyl	N#CCC(O)CCN	N#CCC([O-])CCN	357.9
chloro	N#CCC(O)CCl	N#CCC([O-])CCl	352.4
fluoro	N#CCC(O)CF	N#CCC([O-])CF	355.2
isopropyl	CC(C)CC(O)CC#N	CC(C)CC([O-])CC#N	358.6
formyl	N#CCC(O)CC=O	N#CCC([O-])CC=O	353.1
methyl	CCC(O)CC#N	CCC([O-])CC#N	359.9
methylthio	CSCC(O)CC#N	CSCC([O-])CC#N	355.3
amino	N#CCC(O)CN	N#CCC([O-])CN	358.7
bromo	N#CCC(O)CBr	N#CCC([O-])CBr	350.8
benzyl	N#CCC(O)CCc1ccccc1	N#CCC([O-])CCc1ccccc1	354.9
H	CC(O)CC#N	CC([O-])CC#N	361.3
acetamido	CC(=O)NCC(O)CC#N	CC(=O)NCC([O-])CC#N	350.3
hydroxy	N#CCC(O)CO	N#CCC([O-])CO	349.6